Calculated positions (bohr), a relaxed molecule. Atoms in the order of the SMILES, hydrogens last

CS/N=C\C=C\c1ccc(C(F)(F)F)cc1:

Bonds of each atom but hydrogen, with their lengths:
C1: S2 3.384, H17 2.053, H18 2.051, H19 2.057
S2: C1 3.384, N3 3.188
N3: S2 3.188, C4 2.432
C4: N3 2.432, C5 2.740, H20 2.054
C5: C4 2.740, C6 2.543, H21 2.046
C6: C5 2.543, C7 2.762, H22 2.051
C7: C6 2.762, C8 2.641, C16 2.646
C8: C7 2.641, C9 2.624, H23 2.045
C9: C8 2.624, C10 2.624, H24 2.039
C10: C9 2.624, C11 2.834, C15 2.634
C11: C10 2.834, F12 2.525, F13 2.527, F14 2.535
F12: C11 2.525
F13: C11 2.527
F14: C11 2.535
C15: C10 2.634, C16 2.615, H25 2.042
C16: C7 2.646, C15 2.615, H26 2.042

Double bonds: N3=C4, C5=C6
Aromatic bonds: C7:C8, C7:C16, C8:C9, C9:C10, C10:C15, C15:C16

{"atoms": ["C", "S", "N", "C", "C", "C", "C", "C", "C", "C", "C", "F", "F", "F", "C", "C", "H", "H", "H", "H", "H", "H", "H", "H", "H", "H"],
 "positions": [[-0.567, 10.162, -5.377], [-0.209, 7.407, -3.445], [-1.173, 5.266, -5.602], [-1.238, 2.911, -4.998], [-0.567, 1.776, -2.596], [-0.775, -0.73, -2.218], [-0.181, -2.097, 0.107], [-0.826, -4.653, 0.275], [-0.344, -6.035, 2.453], [0.809, -4.86, 4.496], [1.437, -6.348, 6.825], [-0.08, -8.347, 7.109], [1.24, -4.945, 8.918], [3.813, -7.228, 6.757], [1.487, -2.319, 4.358], [0.998, -0.954, 2.182], [0.621, 10.018, -7.045], [-2.531, 10.405, -5.914], [0.04, 11.758, -4.23], [-1.881, 1.644, -6.481], [0.093, 3.016, -1.109], [-1.48, -1.879, -3.764], [-1.735, -5.561, -1.316], [-0.872, -8.001, 2.565], [2.388, -1.421, 5.955], [1.541, 1.013, 2.099]]}